Enthalpies of isomers of C8H13OPS (computed, isolated molecules, 298.15 K, machine-learned potential, ±2 kJ/mol):

isomer: ΔH relative to the lowest isomer listed (kJ/mol)
CC#CCC(=S)OCP(C)C: 140
CP(C)CSCc1ccco1: 2
COCc1ccc(P(C)C)s1: 0
C=C/C=C(\SC)C(=O)P(C)C: 51
CP(C)COCc1cccs1: 11